Distorted molecules: calculated positions (Å) and forces (eV/Å, ±0.009); atoms in the order of the SMILES, hydrogens last

C=CCCSC[C@H]1CO1

Energy above the relaxed shape: 7.21 eV

21
positions, forces
C 1.53 2.14 -1.54 -6.78 10.14 -14.43
C 0.85 1.27 -2.20 -8.58 -2.55 -4.24
C 0.16 -0.05 -1.61 2.97 1.61 2.11
C -1.30 0.11 -1.07 2.79 0.42 2.29
S -1.94 -1.48 -0.30 -1.65 1.83 -3.76
C -0.72 -1.73 0.79 -0.76 -2.67 7.44
C -0.79 -0.75 2.05 8.90 -1.39 -4.53
C 0.40 -0.45 2.86 4.90 -3.81 -7.20
O 0.30 0.44 1.68 -2.35 -1.43 1.89
H 1.78 3.13 -2.22 -0.29 -2.37 2.60
H 1.99 1.77 -0.94 9.79 -6.17 13.20
H 0.00 1.53 -3.24 3.17 -0.11 2.70
H 0.12 -0.84 -2.30 0.55 -1.01 -1.10
H 0.97 -0.22 -0.78 -1.92 -0.60 -0.95
H -1.15 0.86 -0.23 -1.05 -0.65 -1.13
H -1.89 0.41 -1.88 -1.13 0.42 -0.56
H -1.17 -2.75 1.35 1.15 1.92 -1.32
H 0.29 -2.02 0.58 0.47 0.45 -0.50
H -1.52 -0.34 2.49 -6.76 2.77 2.21
H 0.58 0.01 3.72 -0.26 1.57 3.53
H 1.45 -1.18 2.50 -3.13 1.62 1.73

O=C(CO)SCF

Energy above the relaxed shape: 0.13 eV

12
positions, forces
O -0.22 0.24 1.27 0.12 0.02 0.23
C -0.41 -0.01 0.12 0.29 -0.20 -0.91
C -1.78 0.06 -0.52 0.80 0.37 -0.39
O -2.74 0.29 0.45 -1.30 -0.44 -0.80
S 0.92 -0.49 -1.06 -0.43 0.37 0.78
C 2.29 -0.25 0.05 0.52 1.01 0.02
F 2.78 1.09 0.02 -0.57 -1.61 -0.03
H -1.94 -0.87 -1.08 -0.21 0.10 0.12
H -1.76 0.89 -1.24 0.08 -0.32 0.01
H -2.30 0.49 1.25 0.66 0.27 1.17
H 2.02 -0.49 1.07 -0.25 0.24 0.02
H 3.07 -0.93 -0.27 0.30 0.19 -0.23

CC(=O)NC(=O)NOc1ccccc1

Energy above the relaxed shape: 5.04 eV

24
positions, forces
C 3.15 -2.62 -2.56 6.69 13.87 5.53
C 2.17 -2.09 -1.64 -5.31 0.95 6.98
O 1.83 -2.50 -0.45 2.78 -0.35 -3.94
N 1.33 -0.97 -1.94 6.91 -1.94 -7.60
C 0.26 -0.51 -1.38 -5.14 1.13 1.25
O -0.49 0.16 -2.05 -0.88 1.44 -0.67
N -0.03 -0.84 -0.10 -1.21 2.35 0.12
O -1.34 -0.72 0.42 2.28 1.56 -0.72
C -1.35 0.49 1.11 -7.22 0.11 0.58
C -0.50 1.52 1.20 5.78 -2.36 -2.18
C -0.69 2.67 1.89 -1.62 1.47 2.64
C -2.04 2.72 2.51 6.03 5.28 0.31
C -2.99 1.85 2.32 1.12 -2.02 -1.72
C -2.73 0.76 1.56 2.36 -1.94 -0.80
H 4.21 -2.63 -1.98 -2.55 -0.38 -1.34
H 2.90 -3.39 -2.90 -3.56 -11.99 -5.41
H 3.24 -1.77 -3.28 0.29 -1.33 -0.07
H 1.37 -0.62 -3.05 -0.28 -0.95 4.02
H 0.30 -1.67 0.14 1.91 -4.08 1.65
H 0.55 1.22 0.77 -1.79 1.18 0.78
H 0.22 3.39 2.10 -2.54 -1.44 -0.54
H -2.24 3.63 3.07 0.01 -0.22 0.06
H -3.88 2.11 2.69 -3.82 0.36 1.32
H -3.52 0.09 1.33 -0.26 -0.73 -0.26

C#CCCC(=O)[C@H](O)CCO

Energy above the relaxed shape: 0.97 eV

23
positions, forces
C -4.31 1.17 1.84 -0.02 0.02 0.04
C -3.65 0.69 0.96 0.02 -0.02 -0.02
C -2.82 0.12 -0.10 -0.03 0.02 -0.01
C -1.34 0.30 0.21 0.01 0.01 0.01
C -0.46 -0.31 -0.85 -0.05 -0.06 -0.03
O -0.89 -1.06 -1.70 0.04 0.05 0.04
C 1.02 0.04 -0.85 -0.02 -0.39 0.08
O 1.65 -0.62 -1.92 0.01 0.07 -0.01
C 1.69 -0.31 0.48 -0.62 -3.30 0.73
C 3.19 -0.07 0.44 -0.03 -0.46 0.07
O 3.88 -1.04 -0.31 0.05 0.09 0.01
H -4.90 1.59 2.62 0.01 -0.01 -0.02
H -3.06 0.59 -1.05 0.01 -0.01 0.02
H -3.04 -0.94 -0.22 0.00 0.00 0.00
H -1.08 1.36 0.32 0.00 0.00 -0.01
H -1.09 -0.17 1.16 0.01 -0.01 0.00
H 1.10 1.12 -1.01 0.05 0.02 0.06
H 0.96 -1.13 -2.37 -0.02 -0.01 0.00
H 1.44 -1.67 0.80 0.76 4.22 -0.99
H 1.25 0.32 1.26 -0.07 -0.24 0.07
H 3.39 0.94 0.07 -0.09 0.02 -0.02
H 3.59 -0.13 1.45 -0.01 0.01 -0.01
H 3.42 -1.11 -1.16 -0.01 -0.02 0.00

C=CCC[C@H]([SiH3])CC=O

Energy above the relaxed shape: 0.85 eV

23
positions, forces
C 1.42 -2.71 0.90 1.91 0.42 -0.56
C 1.73 -1.85 -0.10 -2.08 -1.44 0.96
C 0.73 -1.44 -1.14 -2.68 2.42 5.00
C 0.43 0.09 -0.99 1.40 1.31 -0.94
C -0.12 0.62 0.33 -0.05 -1.48 1.32
Si -1.83 -0.10 0.69 0.72 -2.36 -1.75
C -0.10 2.10 0.46 0.57 1.77 0.46
C -1.09 2.86 -0.38 0.67 -0.98 -0.40
O -1.94 2.35 -1.05 -0.80 -0.73 -0.19
H 2.29 -3.06 1.53 -1.41 0.35 -0.26
H 0.41 -3.13 1.02 0.46 0.03 -0.01
H 2.68 -1.40 -0.16 1.03 0.19 -0.08
H -0.26 -1.89 -0.95 0.65 -0.53 -0.42
H 1.10 -1.60 -2.04 1.27 -0.90 -4.22
H 1.40 0.63 -1.12 -0.20 -0.32 -0.02
H -0.18 0.54 -1.80 0.03 -0.82 0.17
H 0.54 0.28 1.16 -0.43 -0.12 -0.62
H -2.48 -0.53 -0.64 0.29 0.38 0.88
H -1.67 -1.40 1.46 -0.08 0.66 -0.16
H -2.64 0.79 1.40 -1.03 1.12 0.94
H 0.92 2.52 0.22 -0.79 -0.26 0.17
H -0.30 2.41 1.52 0.21 -0.22 -0.69
H -0.97 3.91 -0.48 0.33 1.50 0.41

Oc1ccc(-c2ccccc2)o1

Energy above the relaxed shape: 11.34 eV

20
positions, forces
O 1.58 3.61 -0.78 -2.16 -0.31 -8.71
C 0.75 2.59 -1.07 8.65 2.95 12.56
C 0.12 2.51 -2.05 -9.56 -5.81 -11.22
C -0.51 1.14 -1.77 -1.57 -3.49 -4.09
C 0.04 0.65 -0.51 -7.38 6.83 -17.92
C -0.02 -0.31 0.16 -5.58 -21.27 8.19
C -0.85 -1.59 -0.31 3.32 2.83 2.88
C -0.99 -2.75 0.50 -6.46 0.86 -18.82
C -0.71 -2.67 1.61 10.46 -1.76 24.21
C 0.31 -1.66 2.20 -1.61 0.27 -0.70
C 0.49 -0.50 1.44 2.21 0.60 2.30
O 0.65 1.56 -0.14 10.06 13.90 5.79
H 1.80 3.64 0.03 2.67 0.23 9.74
H 0.04 3.03 -2.97 -0.02 0.32 0.12
H -0.99 0.40 -2.72 1.33 2.46 3.17
H -1.44 -1.54 -1.14 -1.25 0.39 -2.66
H -1.67 -3.51 0.14 0.34 -0.26 -0.33
H -0.58 -3.72 2.40 -1.20 2.98 -2.31
H 0.85 -1.69 3.22 -1.44 -0.41 -1.90
H 1.14 0.34 1.82 -0.80 -1.32 -0.29

CC(C)(C)[C@H]1N[C@@H]1C(N)=O

Energy above the relaxed shape: 5.68 eV

24
positions, forces
C -2.11 0.95 -0.31 -8.46 13.19 -0.50
C -1.15 0.08 -0.33 6.18 -6.27 -2.53
C -0.99 -0.45 -1.80 -0.60 -0.67 -0.75
C -1.64 -0.97 0.55 1.81 -6.74 -0.70
C 0.25 0.60 0.09 -1.32 1.49 0.51
N 0.37 0.88 1.53 -0.08 -2.56 -0.86
C 1.19 -0.29 0.80 1.40 14.07 -1.56
C 2.56 0.12 0.68 5.69 6.55 -2.52
N 3.49 -0.76 0.25 -9.40 -7.52 2.34
O 3.09 1.38 0.64 -3.60 -4.83 1.03
H -2.25 1.57 0.61 0.28 -1.15 0.29
H -3.19 0.93 -0.66 1.31 -1.82 0.33
H -1.91 1.89 -0.92 0.57 -0.79 -0.10
H -0.71 0.33 -2.55 -0.23 -0.39 0.92
H -1.95 -0.93 -2.17 0.97 0.71 0.65
H -0.24 -1.24 -1.86 0.11 0.07 0.10
H -1.63 -0.79 1.57 -0.22 0.77 1.67
H -2.51 -1.58 0.25 -0.37 1.45 -0.09
H -0.95 -1.91 0.42 -0.42 1.44 0.60
H 0.65 1.39 -0.57 0.04 -0.64 0.16
H 1.06 1.58 1.76 0.40 0.32 -0.54
H 1.07 -1.13 1.01 -2.62 -12.40 3.23
H 4.35 -0.50 0.16 6.45 1.74 -0.44
H 3.15 -1.86 0.49 2.10 3.99 -1.23

N#Cc1ccc(-c2ccncc2)o1

Energy above the relaxed shape: 0.37 eV

19
positions, forces
N -0.97 0.50 -4.97 0.01 0.01 0.04
C -0.57 0.67 -3.90 -0.01 -0.01 -0.04
C -0.05 0.90 -2.60 -0.03 -0.03 -0.02
C 0.78 1.86 -2.11 0.04 0.04 0.02
C 0.94 1.58 -0.73 -0.01 -0.01 -0.01
C 0.20 0.46 -0.48 0.01 0.01 0.02
C -0.04 -0.32 0.73 0.02 0.00 0.04
C 0.55 0.04 1.94 -0.08 -0.05 -0.10
C 0.30 -0.74 3.06 -2.57 -1.42 -5.62
N -0.49 -1.82 3.06 -0.11 -0.10 -0.11
C -1.05 -2.15 1.89 0.00 -0.02 0.05
C -0.86 -1.45 0.71 0.02 0.03 -0.01
O -0.42 0.04 -1.62 0.00 0.00 -0.02
H 1.22 2.67 -2.68 -0.01 0.00 0.00
H 1.54 2.12 -0.02 0.00 0.00 0.00
H 1.20 0.90 2.01 0.00 -0.01 0.00
H 0.69 -0.51 3.90 2.73 1.56 5.78
H -1.68 -3.03 1.90 0.00 0.00 -0.01
H -1.35 -1.77 -0.20 -0.01 0.00 -0.01